Computed tautomeric equilibria (gas phase, 298.15 K, ±1.4 to 4 kJ/mol)

tautomer A: tautomer B | ΔH (A to B) (kJ/mol) | ΔG (A to B) (kJ/mol)
CS(=O)CC(O)=C[SiH3]: CS(=O)C=C(O)C[SiH3] | -4 | -5
CS(=O)CC(=O)C[SiH3]: CS(=O)C=C(O)C[SiH3] | 20 | 21
CC(O)=NC1CC1N(C)CCCO: CC(=O)NC1CC1N(C)CCCO | -64 | -59
C=C(O)NC1CC1N(C)CCCO: CC(=O)NC1CC1N(C)CCCO | -108 | -108
O=NCCCC=COC(=O)C(F)(F)c1nnns1: O=C(OC=CCCC=NO)C(F)(F)c1nnns1 | -81 | -75
C=C(O)NC1CCCC(SC)O1: CSC1CCCC(NC(C)=O)O1 | -109 | -111
CSC1CCCC(N=C(C)O)O1: CSC1CCCC(NC(C)=O)O1 | -50 | -53
CSNC(S)=NN: CSNC(=S)NN | -43 | -44
CSN=C(S)NN: CSNC(=S)NN | -46 | -45
C=CCC(CC(=O)O)N=O: C=CCC(CC(=O)O)=NO | -66 | -66
C=CCC(=CC(=O)O)NO: C=CCC(CC(=O)O)=NO | -26 | -30
C=CCC(C=C(O)O)N=O: C=CCC(CC(=O)O)=NO | -160 | -162
C=CCC(C=C(O)O)=NO: C=CCC(CC(=O)O)=NO | -54 | -57
C#CC1=CC(=C(N=O)N(CN)C(C#C)CCc2cc[nH]n2)C=NN1: C#Cc1cc(C(=NO)N(CN)C(C#C)CCc2ccn[nH]2)cnn1 | -78 | -71
C#Cc1cc(C(N=O)N(CN)C(C#C)CCc2ccn[nH]2)cnn1: C#Cc1cc(C(=NO)N(CN)C(C#C)CCc2ccn[nH]2)cnn1 | -93 | -93
C#Cc1cc(C(=NO)N(CN)C(C#C)CCc2cc[nH]n2)cnn1: C#Cc1cc(C(=NO)N(CN)C(C#C)CCc2ccn[nH]2)cnn1 | 19 | 21
C#CC1=CC(=C(N=O)N(CN)C(C#C)CCc2ccn[nH]2)C=NN1: C#Cc1cc(C(=NO)N(CN)C(C#C)CCc2ccn[nH]2)cnn1 | -82 | -80
C=C(O)C=COCC(=C)P(C)C: C=C(COC=CC(C)=O)P(C)C | -51 | -54